Reaction enthalpies from bond strengths (calculated, isolated molecules, 298.15 K, bond dissociation enthalpies in kJ/mol, ±2 kJ/mol):

CC=CC[N+](=O)[O-] + CCl (chloromethane) → C (methane) + O=[N+]([O-])CC=CCCl; broken H-C in CC=CC[N+](=O)[O-] 367.4, C-Cl in CCl (chloromethane) 349.7; formed H-C in C (methane) 438.0, C-Cl in O=[N+]([O-])CC=CCCl 288.3; ΔH 717.1 - 726.3 = -9.2 kJ/mol